Calculated positions (Å) and forces (eV/Å, ±0.009), distorted molecules. Atoms in the order of the SMILES, hydrogens last

C=CCCOC(=O)OCC

Energy above the relaxed shape: 1.058 eV

C1: at (0.779, 2.932, 3.407); force (-1.753, -1.325, -1.434)
C2: at (1.120, 1.829, 2.734); force (-1.975, 1.245, -1.066)
C3: at (0.319, 1.191, 1.629); force (-3.082, 2.093, 1.850)
C4: at (0.913, 1.398, 0.286); force (-0.045, -3.935, -0.010)
O5: at (0.103, 0.830, -0.733); force (-0.978, -2.168, -0.926)
C6: at (0.180, -0.574, -0.863); force (-3.529, 5.647, -2.918)
O7: at (0.872, -1.245, -0.248); force (2.965, -3.289, 2.571)
O8: at (-0.699, -0.894, -1.843); force (1.102, -1.565, 0.753)
C9: at (-0.684, -2.386, -2.061); force (0.423, 0.670, 1.632)
C10: at (-1.753, -2.618, -3.067); force (0.597, -1.949, -0.620)
H11: at (1.412, 3.307, 4.124); force (1.244, 0.993, 1.461)
H12: at (-0.219, 3.360, 3.281); force (0.396, 0.005, 0.066)
H13: at (2.062, 1.456, 2.825); force (2.606, -1.080, 0.622)
H14: at (-0.744, 1.728, 1.684); force (1.987, -1.146, -0.394)
H15: at (0.126, 0.160, 1.878); force (0.154, -0.488, -0.258)
H16: at (0.934, 2.366, 0.006); force (0.651, 3.197, -0.531)
H17: at (1.841, 0.845, 0.201); force (0.704, 0.572, 0.271)
H18: at (0.354, -2.697, -2.382); force (-1.235, 0.405, 0.294)
H19: at (-0.916, -2.852, -1.046); force (0.414, 0.479, -1.410)
H20: at (-1.743, -3.707, -3.364); force (0.014, 1.083, 0.199)
H21: at (-1.546, -2.022, -3.933); force (-0.048, 0.223, -0.535)
H22: at (-2.731, -2.408, -2.702); force (-0.613, 0.330, 0.383)

COC(CCl)(OC)C1CC1

Energy above the relaxed shape: 1.483 eV

C1: at (-0.620, -0.403, 2.245); force (-0.744, 3.137, -5.780)
O2: at (-0.085, -1.127, 1.082); force (0.236, -0.481, 1.548)
C3: at (0.177, -0.447, -0.090); force (0.828, 1.832, -0.731)
C4: at (0.903, -1.539, -0.933); force (-2.440, -1.819, 1.173)
Cl5: at (1.150, -1.102, -2.600); force (0.141, 0.080, -0.430)
O6: at (-1.032, 0.075, -0.680); force (1.672, -1.116, 0.651)
C7: at (-1.934, -0.981, -1.009); force (-1.444, 4.424, 0.008)
C8: at (1.165, 0.782, 0.084); force (-1.707, -5.260, 3.724)
C9: at (1.266, 1.759, -0.864); force (-1.069, 3.155, -3.265)
C10: at (0.564, 2.104, 0.452); force (4.378, -0.491, -0.609)
H11: at (0.044, 0.368, 2.562); force (0.696, 0.188, 0.528)
H12: at (-0.906, -1.075, 2.926); force (-0.808, -2.476, 2.464)
H13: at (-1.510, 0.147, 1.773); force (0.820, -0.661, 1.244)
H14: at (0.211, -2.492, -0.864); force (1.452, 1.760, -0.360)
H15: at (1.835, -1.811, -0.446); force (0.067, 0.217, -0.133)
H16: at (-2.851, -0.378, -1.154); force (0.204, -0.864, -0.510)
H17: at (-1.619, -1.486, -1.838); force (0.601, -1.265, -2.382)
H18: at (-2.121, -1.609, -0.235); force (-0.227, -1.910, 2.469)
H19: at (1.995, 0.400, 0.668); force (0.257, 0.357, -0.177)
H20: at (2.220, 2.200, -1.050); force (0.286, 0.296, -0.224)
H21: at (0.568, 1.687, -1.717); force (0.744, 0.115, 0.412)
H22: at (-0.430, 2.115, 0.447); force (-3.675, 0.490, 0.058)
H23: at (1.165, 2.682, 1.125); force (-0.268, 0.293, 0.323)

COC(=O)CC(=O)C(=O)O

Energy above the relaxed shape: 1.900 eV

C1: at (-2.245, 0.147, -1.913); force (0.103, 0.054, -0.100)
O2: at (-1.112, -0.608, -1.459); force (0.137, -0.076, -0.281)
C3: at (-0.244, 0.092, -0.729); force (-2.171, 0.612, 1.183)
O4: at (-0.354, 1.261, -0.466); force (0.120, 0.693, -0.530)
C5: at (0.713, -0.730, -0.044); force (5.483, -0.561, -7.176)
C6: at (1.597, -0.086, 0.873); force (-0.675, 0.941, 3.206)
O7: at (2.724, 0.348, 0.866); force (-0.236, -0.408, -0.842)
C8: at (0.766, 0.024, 2.159); force (0.608, 0.537, 0.929)
O9: at (-0.310, -0.491, 2.271); force (-0.013, 0.030, 0.012)
O10: at (1.376, 0.713, 3.118); force (-0.076, 0.057, 0.245)
H11: at (-1.918, 0.975, -2.537); force (-0.032, 0.002, -0.018)
H12: at (-2.797, 0.534, -1.062); force (0.014, -0.003, 0.027)
H13: at (-2.848, -0.551, -2.480); force (0.013, -0.005, -0.006)
H14: at (1.636, -0.847, -1.109); force (-2.351, 0.287, 2.411)
H15: at (0.568, -1.745, -0.005); force (-0.886, -2.152, 0.922)
H16: at (2.235, 0.988, 2.762); force (-0.037, -0.007, 0.020)

N#Cc1ccc([C@@H]2COC(=O)[C@H]2CCl)cc1

Energy above the relaxed shape: 1.095 eV

N1: at (-3.524, -2.399, 3.927); force (0.028, 0.026, -0.026)
C2: at (-2.747, -1.961, 3.188); force (-0.018, -0.050, 0.020)
C3: at (-1.786, -1.415, 2.274); force (0.223, -0.984, -0.351)
C4: at (-1.581, -0.035, 2.221); force (0.415, 1.139, -0.299)
C5: at (-0.655, 0.489, 1.334); force (-0.219, -2.639, -0.067)
C6: at (0.057, -0.512, 0.499); force (2.214, 14.373, -0.695)
C7: at (1.071, 0.208, -0.494); force (-0.581, -1.585, 0.441)
C8: at (2.132, 1.142, 0.091); force (-0.145, -0.190, 0.254)
O9: at (2.583, 1.950, -1.007); force (-0.053, -0.037, 0.016)
C10: at (1.652, 1.968, -1.990); force (-0.010, -0.025, 0.017)
O11: at (1.774, 2.601, -2.994); force (-0.006, -0.011, 0.015)
C12: at (0.475, 1.096, -1.582); force (-0.205, -0.160, 0.179)
C13: at (-0.195, 0.415, -2.754); force (0.030, 0.011, -0.009)
Cl14: at (0.860, -0.810, -3.510); force (-0.012, 0.004, -0.012)
C15: at (-0.134, -1.724, 0.554); force (-0.977, -9.287, -0.063)
C16: at (-1.061, -2.261, 1.437); force (-0.997, -0.360, 0.981)
H17: at (-2.148, 0.615, 2.872); force (-0.038, -0.022, 0.036)
H18: at (-0.510, 1.561, 1.300); force (0.243, -0.174, -0.269)
H19: at (1.583, -0.620, -0.985); force (0.208, 0.107, -0.194)
H20: at (2.994, 0.616, 0.491); force (-0.027, 0.020, -0.016)
H21: at (1.722, 1.798, 0.861); force (0.020, 0.023, 0.004)
H22: at (-0.265, 1.773, -1.139); force (-0.018, 0.021, -0.010)
H23: at (-0.424, 1.146, -3.524); force (-0.005, -0.002, -0.004)
H24: at (-1.100, -0.098, -2.443); force (0.002, 0.005, 0.004)
H25: at (0.426, -2.379, -0.099); force (-0.038, -0.225, 0.013)
H26: at (-1.225, -3.328, 1.479); force (-0.033, 0.021, 0.036)

N#CC[C@@H](Cl)CO

Energy above the relaxed shape: 0.284 eV

N1: at (-0.705, -0.753, -2.837); force (0.120, -0.041, -0.131)
C2: at (-0.078, -0.217, -2.027); force (-0.980, -0.325, -0.290)
C3: at (0.600, 0.410, -0.934); force (4.642, 0.029, -1.270)
C4: at (0.582, -0.387, 0.328); force (-0.735, -0.229, 0.645)
Cl5: at (1.714, 0.317, 1.526); force (-0.042, 0.019, -0.152)
C6: at (-0.823, -0.362, 0.905); force (-0.062, -0.230, 0.393)
O7: at (-1.280, 0.949, 1.144); force (0.012, -0.012, -0.005)
H8: at (1.745, 0.474, -1.277); force (-2.247, -0.083, 0.636)
H9: at (0.333, 1.426, -0.801); force (-0.668, 0.825, 0.237)
H10: at (0.902, -1.414, 0.173); force (0.017, 0.043, -0.084)
H11: at (-1.504, -0.800, 0.175); force (0.017, -0.003, -0.001)
H12: at (-0.847, -0.971, 1.811); force (-0.070, 0.008, 0.016)
H13: at (-0.741, 1.323, 1.846); force (-0.003, -0.001, 0.008)

C/C=N\C(=O)CSC

Energy above the relaxed shape: 0.324 eV

C1: at (1.393, 1.559, -0.698); force (-1.533, 1.065, 0.670)
C2: at (-0.037, 2.055, -0.785); force (-0.920, 0.587, 0.125)
N3: at (-1.112, 1.630, -0.206); force (1.767, -0.403, 0.054)
C4: at (-0.987, 0.522, 0.678); force (-1.270, -0.578, -0.030)
O5: at (-0.529, 0.576, 1.800); force (0.049, 0.094, -0.656)
C6: at (-1.679, -0.764, 0.132); force (1.458, 1.212, 0.563)
S7: at (-0.460, -1.704, -0.774); force (-0.618, 0.341, -1.953)
C8: at (0.584, -2.253, 0.485); force (-0.856, -0.177, 3.362)
H9: at (1.709, 1.310, -1.666); force (0.504, -0.476, -1.382)
H10: at (1.467, 0.728, -0.046); force (0.203, -0.734, 0.554)
H11: at (2.016, 2.374, -0.353); force (0.124, 0.155, 0.171)
H12: at (-0.222, 2.951, -1.406); force (0.336, -0.500, 0.150)
H13: at (-2.478, -0.524, -0.532); force (-0.434, 0.157, -0.460)
H14: at (-2.014, -1.344, 0.957); force (-0.417, -0.441, 0.744)
H15: at (1.374, -2.813, 0.075); force (0.973, -0.583, -0.607)
H16: at (0.970, -1.444, 1.133); force (0.001, -0.252, -0.529)
H17: at (0.012, -2.923, 1.197); force (0.633, 0.529, -0.777)